Acidities, computed (isolated molecules, 298.15 K, ±0.5 kcal/mol)

Cc1nc(C(C)C)c[nH]1

ion formed,atom,deprotonation enthalpy (kcal/mol)
Cc1nc(C(C)C)c[n-]1,N,350.6

COc1ccc(C2C(=O)OCC2C(C)(C)C)cc1

ion formed,atom,deprotonation enthalpy (kcal/mol)
COc1ccc([C-]2C(=O)OCC2C(C)(C)C)cc1,C,350.2

CC(C)(S)CC(N)=O

ion formed,atom,deprotonation enthalpy (kcal/mol)
CC(C)([S-])CC(N)=O,S,337.7
CC(C)(S)CC([NH-])=O,N,355.2
CC(C)(S)[CH-]C(N)=O,C,364.2

C#CCC=CC(=C)Cc1ccccc1

ion formed,atom,deprotonation enthalpy (kcal/mol)
[C-]#CCC=CC(=C)Cc1ccccc1,C,376.7

CC(C)c1cc(CN)cc(-c2ccccc2)c1

ion formed,atom,deprotonation enthalpy (kcal/mol)
CC(C)c1cc(C[NH-])cc(-c2ccccc2)c1,N,388.4

CN(C)C1CCNS1

ion formed,atom,deprotonation enthalpy (kcal/mol)
CN(C)C1CC[N-]S1,N,374.4

C[Si](C)(C)c1ccc(CNC2CCC3SCOC23)[nH]1

ion formed,atom,deprotonation enthalpy (kcal/mol)
C[Si](C)(C)c1ccc(CNC2CCC3SCOC23)[n-]1,N,347.8
C[Si](C)(C)c1ccc(C[N-]C2CCC3SCOC23)[nH]1,N,371.2

C#CCN(C)C(=O)CC#N

ion formed,atom,deprotonation enthalpy (kcal/mol)
C#CCN(C)C(=O)[CH-]C#N,C,343.1
[C-]#CCN(C)C(=O)CC#N,C,361.3